Enthalpies of homolysis (computed, gas phase, 298.15 K, ±0.5 kcal/mol)

CN(C)CC(=N)c1cccs1

{"bond": "C-H", "radicals_formed": "CN(C)CC(=N)c1cc[c]s1 + [H]", "enthalpy_of_homolysis_kcal_per_mol": 117.2}
{"bond": "C-H", "radicals_formed": "CN(C)CC(=N)c1c[c]cs1 + [H]", "enthalpy_of_homolysis_kcal_per_mol": 115.4}
{"bond": "C-H", "radicals_formed": "CN(C)CC(=N)c1[c]ccs1 + [H]", "enthalpy_of_homolysis_kcal_per_mol": 114.5}
{"bond": "C-C", "radicals_formed": "CN(C)C[C]=N + [c]1cccs1", "enthalpy_of_homolysis_kcal_per_mol": 110.0}
{"bond": "N-H", "radicals_formed": "CN(C)CC(=[N])c1cccs1 + [H]", "enthalpy_of_homolysis_kcal_per_mol": 93.7}
{"bond": "C-H", "radicals_formed": "[CH2]N(C)CC(=N)c1cccs1 + [H]", "enthalpy_of_homolysis_kcal_per_mol": 93.0}
{"bond": "C-H", "radicals_formed": "CN(C)[CH]C(=N)c1cccs1 + [H]", "enthalpy_of_homolysis_kcal_per_mol": 84.6}
{"bond": "C-C", "radicals_formed": "[CH2]N(C)C + N=[C]c1cccs1", "enthalpy_of_homolysis_kcal_per_mol": 80.9}
{"bond": "C-N", "radicals_formed": "[CH3] + C[N]CC(=N)c1cccs1", "enthalpy_of_homolysis_kcal_per_mol": 78.5}
{"bond": "C-N", "radicals_formed": "C[N]C + [CH2]C(=N)c1cccs1", "enthalpy_of_homolysis_kcal_per_mol": 72.3}

COC(=N)CC(F)(F)F

{"bond": "C-F", "radicals_formed": "COC(=N)C[C](F)F + [F]", "enthalpy_of_homolysis_kcal_per_mol": 127.1}
{"bond": "C-H", "radicals_formed": "[CH2]OC(=N)CC(F)(F)F + [H]", "enthalpy_of_homolysis_kcal_per_mol": 99.7}
{"bond": "N-H", "radicals_formed": "COC(=[N])CC(F)(F)F + [H]", "enthalpy_of_homolysis_kcal_per_mol": 99.4}
{"bond": "C-O", "radicals_formed": "C[O] + N=[C]CC(F)(F)F", "enthalpy_of_homolysis_kcal_per_mol": 98.0}
{"bond": "C-H", "radicals_formed": "COC(=N)[CH]C(F)(F)F + [H]", "enthalpy_of_homolysis_kcal_per_mol": 97.3}
{"bond": "C-C", "radicals_formed": "CO[C]=N + [CH2]C(F)(F)F", "enthalpy_of_homolysis_kcal_per_mol": 94.4}
{"bond": "C-C", "radicals_formed": "[CH2]C(=N)OC + F[C](F)F", "enthalpy_of_homolysis_kcal_per_mol": 92.1}
{"bond": "C-O", "radicals_formed": "[CH3] + N=C([O])CC(F)(F)F", "enthalpy_of_homolysis_kcal_per_mol": 79.7}

COC(=N)CC1CC1

{"bond": "C-H", "radicals_formed": "COC(=N)CC1[CH]C1 + [H]", "enthalpy_of_homolysis_kcal_per_mol": 109.3}
{"bond": "C-H", "radicals_formed": "COC(=N)C[C]1CC1 + [H]", "enthalpy_of_homolysis_kcal_per_mol": 106.6}
{"bond": "C-O", "radicals_formed": "C[O] + N=[C]CC1CC1", "enthalpy_of_homolysis_kcal_per_mol": 103.1}
{"bond": "C-H", "radicals_formed": "[CH2]OC(=N)CC1CC1 + [H]", "enthalpy_of_homolysis_kcal_per_mol": 99.0}
{"bond": "N-H", "radicals_formed": "COC(=[N])CC1CC1 + [H]", "enthalpy_of_homolysis_kcal_per_mol": 98.8}
{"bond": "C-C", "radicals_formed": "[CH2]C(=N)OC + [CH]1CC1", "enthalpy_of_homolysis_kcal_per_mol": 93.3}
{"bond": "C-C", "radicals_formed": "CO[C]=N + [CH2]C1CC1", "enthalpy_of_homolysis_kcal_per_mol": 92.3}
{"bond": "C-H", "radicals_formed": "COC(=N)[CH]C1CC1 + [H]", "enthalpy_of_homolysis_kcal_per_mol": 90.8}
{"bond": "C-O", "radicals_formed": "[CH3] + N=C([O])CC1CC1", "enthalpy_of_homolysis_kcal_per_mol": 79.5}

COC(=N)CCC(C)=O

{"bond": "C-H", "radicals_formed": "[CH2]OC(=N)CCC(C)=O + [H]", "enthalpy_of_homolysis_kcal_per_mol": 98.9}
{"bond": "N-H", "radicals_formed": "COC(=[N])CCC(C)=O + [H]", "enthalpy_of_homolysis_kcal_per_mol": 98.5}
{"bond": "C-O", "radicals_formed": "C[O] + CC(=O)CC[C]=N", "enthalpy_of_homolysis_kcal_per_mol": 97.5}
{"bond": "C-H", "radicals_formed": "[CH2]C(=O)CCC(=N)OC + [H]", "enthalpy_of_homolysis_kcal_per_mol": 96.5}
{"bond": "C-C", "radicals_formed": "CO[C]=N + [CH2]CC(C)=O", "enthalpy_of_homolysis_kcal_per_mol": 94.6}
{"bond": "C-H", "radicals_formed": "COC(=N)[CH]CC(C)=O + [H]", "enthalpy_of_homolysis_kcal_per_mol": 92.8}
{"bond": "C-H", "radicals_formed": "COC(=N)C[CH]C(C)=O + [H]", "enthalpy_of_homolysis_kcal_per_mol": 92.4}
{"bond": "C-C", "radicals_formed": "COC(=N)CC[C]=O + [CH3]", "enthalpy_of_homolysis_kcal_per_mol": 85.2}
{"bond": "C-C", "radicals_formed": "[CH2]CC(=N)OC + C[C]=O", "enthalpy_of_homolysis_kcal_per_mol": 83.9}
{"bond": "C-C", "radicals_formed": "[CH2]C(=N)OC + [CH2]C(C)=O", "enthalpy_of_homolysis_kcal_per_mol": 78.4}
{"bond": "C-O", "radicals_formed": "[CH3] + CC(=O)CCC(=N)[O]", "enthalpy_of_homolysis_kcal_per_mol": 76.6}

COC(=N)COc1ccccc1

{"bond": "C-H", "radicals_formed": "COC(=N)COc1cc[c]cc1 + [H]", "enthalpy_of_homolysis_kcal_per_mol": 113.8}
{"bond": "C-H", "radicals_formed": "COC(=N)COc1[c]cccc1 + [H]", "enthalpy_of_homolysis_kcal_per_mol": 112.7}
{"bond": "C-H", "radicals_formed": "COC(=N)COc1c[c]ccc1 + [H]", "enthalpy_of_homolysis_kcal_per_mol": 112.6}
{"bond": "C-O", "radicals_formed": "COC(=N)C[O] + [c]1ccccc1", "enthalpy_of_homolysis_kcal_per_mol": 101.2}
{"bond": "N-H", "radicals_formed": "COC(=[N])COc1ccccc1 + [H]", "enthalpy_of_homolysis_kcal_per_mol": 101.2}
{"bond": "C-O", "radicals_formed": "C[O] + N=[C]COc1ccccc1", "enthalpy_of_homolysis_kcal_per_mol": 100.4}
{"bond": "C-H", "radicals_formed": "[CH2]OC(=N)COc1ccccc1 + [H]", "enthalpy_of_homolysis_kcal_per_mol": 99.4}
{"bond": "C-C", "radicals_formed": "CO[C]=N + [CH2]Oc1ccccc1", "enthalpy_of_homolysis_kcal_per_mol": 91.8}
{"bond": "C-H", "radicals_formed": "COC(=N)[CH]Oc1ccccc1 + [H]", "enthalpy_of_homolysis_kcal_per_mol": 89.7}
{"bond": "C-O", "radicals_formed": "[CH3] + N=C([O])COc1ccccc1", "enthalpy_of_homolysis_kcal_per_mol": 82.2}
{"bond": "C-O", "radicals_formed": "[CH2]C(=N)OC + [O]c1ccccc1", "enthalpy_of_homolysis_kcal_per_mol": 60.2}

COC(=N)CS

{"bond": "C-O", "radicals_formed": "C[O] + N=[C]CS", "enthalpy_of_homolysis_kcal_per_mol": 99.8}
{"bond": "N-H", "radicals_formed": "COC(=[N])CS + [H]", "enthalpy_of_homolysis_kcal_per_mol": 99.6}
{"bond": "C-H", "radicals_formed": "[CH2]OC(=N)CS + [H]", "enthalpy_of_homolysis_kcal_per_mol": 99.3}
{"bond": "C-H", "radicals_formed": "COC(=N)[CH]S + [H]", "enthalpy_of_homolysis_kcal_per_mol": 88.8}
{"bond": "C-C", "radicals_formed": "CO[C]=N + [CH2]S", "enthalpy_of_homolysis_kcal_per_mol": 88.1}
{"bond": "S-H", "radicals_formed": "COC(=N)C[S] + [H]", "enthalpy_of_homolysis_kcal_per_mol": 87.2}
{"bond": "C-O", "radicals_formed": "[CH3] + N=C([O])CS", "enthalpy_of_homolysis_kcal_per_mol": 79.1}
{"bond": "C-S", "radicals_formed": "[CH2]C(=N)OC + [SH]", "enthalpy_of_homolysis_kcal_per_mol": 68.6}